**Enthalpies of isomers, computed (isolated molecules, 298.15 K)**

C6H12N2 (±0.4 kcal/mol):

isomer: enthalpy above the lowest of these (kcal/mol)
C1C[C@@H]2NC[C@@H]2CN1: 18.7
C1C[C@@H]2CN[C@@H]2CN1: 18.3
C1CC[C@@H]2N[C@@H]2NC1: 17.1
C1C[C@@H]2CNC[C@@H]2N1: 0.0

C9H12FN3O (±0.6 kcal/mol):

CN(C)NC(=O)Nc1ccc(F)cc1: 25.1
N[C@@H](C(=O)NCCF)c1ccncc1: 10.1
CN(C)c1cc(C(N)=O)cc(N)c1F: 9.4
CC(C)c1nc(F)cc(CNC=O)n1: 0.0

C7H8N2O2 (±0.2 kcal/mol):

CC(=O)[C@@H]1C(=O)N[C@@H]1CC#N: 0.8
CC(=O)[C@@H]1C(=O)N[C@H]1CC#N: 0.0

C11H14N2 (±0.2 kcal/mol):

C=C/C(Cc1ccc(N)cc1)=N\C: 0.7
C=C/C(Cc1ccc(N)cc1)=N/C: 0.0

C11H11F4N5O3S (±0.3 kcal/mol):

C[C@@H](CC[C@H](O)OC(F)(F)F)c1nncc(Sc2nnoc2F)n1: 3.5
C[C@@H](CC[C@@H](O)OC(F)(F)F)c1nncc(Sc2nnoc2F)n1: 0.0

C13H11NO4 (±0.3 kcal/mol):

O=[N+]([O-])c1ccc(/C=C/OCc2ccco2)cc1: 0.8
O=[N+]([O-])c1ccc(/C=C\OCc2ccco2)cc1: 0.0